Enthalpies of isomers, computed (isolated molecules, 298.15 K):

C5H7ClO2 (±0.8 kJ/mol):

| isomer | enthalpy above the lowest of these (kJ/mol) |
| --- | --- |
| O=C[C@@H]1CO[C@H](Cl)C1 | 0.4 |
| O=C[C@@H]1CO[C@@H](Cl)C1 | 0.0 |

C7H14N2O2 (±2 kJ/mol):

| isomer | enthalpy above the lowest of these (kJ/mol) |
| --- | --- |
| NC[C@@H]1CCC[C@H]([N+](=O)[O-])C1 | 314.2 |
| CO[C@@H]1CCNC[C@@H]1/C=N/O | 313.5 |
| CO/C(CC=O)=N/CN(C)C | 229.4 |
| CO/C(CN)=N/CCC(C)=O | 158.2 |
| C/N=C(\CCCO)NC(C)=O | 91.5 |
| NC[C@@H]1CCN(CO)C(=O)C1 | 62.4 |
| CCN1CCN(C(=O)O)CC1 | 49.8 |
| NC(=O)[C@@H]1CC[C@H](N)C[C@@H]1O | 0.0 |

C3H4BrNO2 (±1.4 kJ/mol):

| isomer | enthalpy above the lowest of these (kJ/mol) |
| --- | --- |
| O=C[C@@H](CBr)N=O | 332.6 |
| NC(=O)[C@@H]1O[C@H]1Br | 133.0 |
| O=C(O)N1C[C@@H]1Br | 127.9 |
| O=C(O)[C@@H]1N[C@H]1Br | 122.0 |
| NC(=O)CC(=O)Br | 0.0 |